Bond lengths and angles of CC[C@](O)(OC)[S@@](C)=O, computed (isolated molecules, atoms numbered as in the SMILES, hydrogens last):

bond	length (Å)
C1-C2	1.521
C2-C3	1.523
C3-O4	1.388
C3-O5	1.385
O5-C6	1.424
C3-S7	1.875
S7-C8	1.789
S7=O9	1.499
C1-H10	1.088
C1-H11	1.089
C1-H12	1.089
C2-H13	1.092
C2-H14	1.091
O4-H15	0.978
C6-H16	1.088
C6-H17	1.085
C6-H18	1.091
C8-H19	1.087
C8-H20	1.086
C8-H21	1.087

angle	value (degrees)
C1-C2-C3	114.1
C2-C3-O4	111.3
C2-C3-O5	114.3
C2-C3-S7	107.9
O4-C3-O5	111.2
O4-C3-S7	105.3
O5-C3-S7	106.3
C3-O5-C6	114.2
C3-S7-C8	97.2
C3-S7-O9	100.3
C8-S7-O9	106.1